**Conformers of O=C(O)C/C=C\S (computed, isolated molecules, atoms numbered as in the SMILES, hydrogens last, ±0.1 kcal/mol)**

conformer	shape	ΔE (kcal/mol)
1	O1-C2-O3-H8 -2°; O1-C2-C4-C5 93°; C2-C4-C5-C6 -80°; C5-C6-S7-H13 22°	0.00
2	O1-C2-O3-H8 0°; O1-C2-C4-C5 4°; C2-C4-C5-C6 155°; C5-C6-S7-H13 -160°	0.17
3	O1-C2-O3-H8 0°; O1-C2-C4-C5 -2°; C2-C4-C5-C6 -179°; C5-C6-S7-H13 -2°	0.61
4	O1-C2-O3-H8 0°; O1-C2-C4-C5 124°; C2-C4-C5-C6 -116°; C5-C6-S7-H13 -169°	1.32